# Proton affinities, calculated (gas phase, 298.15 K, ±2 kJ/mol)

## COCOC(=O)O

| ion formed | atom | proton affinity (kJ/mol) |
| --- | --- | --- |
| COCOC(O)=[OH+] | O | 820.7 |
| C[OH+]COC(=O)O | O | 800.7 |

## CC(CN1CSCCC2SCCC2C1)Oc1cncnn1

| ion formed | atom | proton affinity (kJ/mol) |
| --- | --- | --- |
| CC(C[NH+]1CSCCC2SCCC2C1)Oc1cncnn1 | N | 980.8 |
| CC(CN1CSCCC2SCCC2C1)Oc1cnc[nH+]n1 | N | 914.9 |
| CC(CN1CSCCC2[SH+]CCC2C1)Oc1cncnn1 | S | 887.7 |
| CC(CN1CSCCC2SCCC2C1)Oc1c[nH+]cnn1 | N | 874.9 |